**Bond dissociation enthalpies (computed, isolated molecules, 298.15 K, some bonds left out, ±0.5 kcal/mol)**

C=CC(O)NC=CN(C)C

bond,radicals formed,bond dissociation enthalpy (kcal/mol)
C-N,C=C[CH]O + CN(C)C=C[NH],50.4
C-N,C=CC(O)NC=C[N]C + [CH3],62.9
C-H,C=C[C](O)NC=CN(C)C + [H],78.0
N-H,C=CC(O)[N]C=CN(C)C + [H],79.6
C-O,C=C[CH]NC=CN(C)C + [OH],79.8
C-N,[CH]=CNC(O)C=C + C[N]C,93.4
C-H,[CH2]N(C)C=CNC(O)C=C + [H],93.9
C-C,[CH]=C + CN(C)C=CN[CH]O,98.5
C-N,C=CC([NH])O + [CH]=CN(C)C,99.5
C-H,C=CC(O)NC=[C]N(C)C + [H],105.2
C-H,C=CC(O)N[C]=CN(C)C + [H],105.9
C-H,C=[C]C(O)NC=CN(C)C + [H],110.3
C-H,[CH]=CC(O)NC=CN(C)C + [H],112.9

C=CC1CCN(C)C(=O)C1

bond,radicals formed,bond dissociation enthalpy (kcal/mol)
C-H,C=C[C]1CCN(C)C(=O)C1 + [H],83.7
C-H,C=CC1C[CH]N(C)C(=O)C1 + [H],91.0
C-N,C=CC1CC[N]C(=O)C1 + [CH3],92.0
C-H,[CH2]N1CCC(C=C)CC1=O + [H],93.5
C-H,C=CC1[CH]C(=O)N(C)CC1 + [H],94.7
C-C,[CH]=C + CN1CC[CH]CC1=O,99.7
C-H,C=CC1[CH]CN(C)C(=O)C1 + [H],99.9
C-H,C=[C]C1CCN(C)C(=O)C1 + [H],107.7
C-H,[CH]=CC1CCN(C)C(=O)C1 + [H],111.1

CC(=O)NC=CC[N+](=O)[O-]

bond,radicals formed,bond dissociation enthalpy (kcal/mol)
C-N,[CH2]C=CNC(C)=O + O=[N+][O-],46.1
C-H,CC(=O)NC=C[CH][N+](=O)[O-] + [H],82.7
C-N,C[C]=O + [NH]C=CC[N+](=O)[O-],84.2
C-C,[CH3] + O=[C]NC=CC[N+](=O)[O-],90.5
N-H,CC(=O)[N]C=CC[N+](=O)[O-] + [H],97.4
C-H,[CH2]C(=O)NC=CC[N+](=O)[O-] + [H],97.9
C-C,[CH]=CNC(C)=O + [CH2][N+](=O)[O-],104.2
C-H,CC(=O)N[C]=CC[N+](=O)[O-] + [H],110.5
C-N,CC([NH])=O + [CH]=CC[N+](=O)[O-],113.2
C-H,CC(=O)NC=[C]C[N+](=O)[O-] + [H],113.5

C[Si](C)(C)C(N)C(=O)O

bond,radicals formed,bond dissociation enthalpy (kcal/mol)
C-Si,C[Si](C)C + N[CH]C(=O)O,70.6
C-H,C[Si](C)(C)[C](N)C(=O)O + [H],76.4
C-N,C[Si](C)(C)[CH]C(=O)O + [NH2],79.1
C-C,C[Si](C)(C)[CH]N + O=[C]O,83.0
C-Si,[CH3] + C[Si](C)C(N)C(=O)O,92.4
N-H,C[Si](C)(C)C([NH])C(=O)O + [H],94.9
C-H,[CH2][Si](C)(C)C(N)C(=O)O + [H],101.3
C-O,C[Si](C)(C)C(N)[C]=O + [OH],108.1

CCC[Si](C)(C)c1nc2cc(Nc3cnc(OC)cn3)nnc2o1

bond,radicals formed,bond dissociation enthalpy (kcal/mol)
C-O,CCC[Si](C)(C)c1nc2cc(Nc3cnc([O])cn3)nnc2o1 + [CH3],63.7
C-C,[CH2]C + [CH2][Si](C)(C)c1nc2cc(Nc3cnc(OC)cn3)nnc2o1,86.2
C-C,[CH3] + [CH2]C[Si](C)(C)c1nc2cc(Nc3cnc(OC)cn3)nnc2o1,87.0
C-Si,[CH2]CC + COc1cnc(Nc2cc3nc([Si](C)C)oc3nn2)cn1,88.9
C-N,CCC[Si](C)(C)c1nc2c[c]nnc2o1 + COc1cnc([NH])cn1,89.3
C-Si,CCC[Si](C)c1nc2cc(Nc3cnc(OC)cn3)nnc2o1 + [CH3],91.4
N-H,CCC[Si](C)(C)c1nc2cc([N]c3cnc(OC)cn3)nnc2o1 + [H],91.5
C-N,CCC[Si](C)(C)c1nc2cc([NH])nnc2o1 + COc1cn[c]cn1,93.0
C-H,C[CH]C[Si](C)(C)c1nc2cc(Nc3cnc(OC)cn3)nnc2o1 + [H],96.4
C-H,CC[CH][Si](C)(C)c1nc2cc(Nc3cnc(OC)cn3)nnc2o1 + [H],97.2
C-H,[CH2]Oc1cnc(Nc2cc3nc([Si](C)(C)CCC)oc3nn2)cn1 + [H],98.3
C-H,[CH2]CC[Si](C)(C)c1nc2cc(Nc3cnc(OC)cn3)nnc2o1 + [H],101.6
C-H,[CH2][Si](C)(CCC)c1nc2cc(Nc3cnc(OC)cn3)nnc2o1 + [H],101.7
C-O,CCC[Si](C)(C)c1nc2cc(Nc3cn[c]cn3)nnc2o1 + C[O],103.4
C-H,CCC[Si](C)(C)c1nc2cc(Nc3[c]nc(OC)cn3)nnc2o1 + [H],107.0
C-H,CCC[Si](C)(C)c1nc2cc(Nc3cnc(OC)[c]n3)nnc2o1 + [H],108.4
C-Si,CCC[Si](C)C + COc1cnc(Nc2cc3n[c]oc3nn2)cn1,112.4
C-H,CCC[Si](C)(C)c1nc2[c]c(Nc3cnc(OC)cn3)nnc2o1 + [H],113.4

COC(=O)COc1cccc(C(F)(F)F)c1

bond,radicals formed,bond dissociation enthalpy (kcal/mol)
C-O,[CH2]C(=O)OC + [O]c1cccc(C(F)(F)F)c1,61.6
C-C,CO[C]=O + [CH2]Oc1cccc(C(F)(F)F)c1,88.7
C-O,[CH3] + [O]C(=O)COc1cccc(C(F)(F)F)c1,89.9
C-H,COC(=O)[CH]Oc1cccc(C(F)(F)F)c1 + [H],90.5
C-H,[CH2]OC(=O)COc1cccc(C(F)(F)F)c1 + [H],100.0
C-O,C[O] + O=[C]COc1cccc(C(F)(F)F)c1,100.3
C-O,COC(=O)C[O] + FC(F)(F)c1c[c]ccc1,103.2
C-C,COC(=O)COc1c[c]ccc1 + F[C](F)F,110.6
C-H,COC(=O)COc1[c]ccc(C(F)(F)F)c1 + [H],113.1
C-H,COC(=O)COc1c[c]cc(C(F)(F)F)c1 + [H],113.4
C-H,COC(=O)COc1[c]c(C(F)(F)F)ccc1 + [H],113.7
C-H,COC(=O)COc1cc[c]c(C(F)(F)F)c1 + [H],115.2
C-F,COC(=O)COc1cccc([C](F)F)c1 + [F],119.3

C=C(C(N)=O)C1CO1

bond,radicals formed,bond dissociation enthalpy (kcal/mol)
C-H,C=C([C]1CO1)C(N)=O + [H],93.1
C-C,C=[C]C1CO1 + N[C]=O,97.1
C-N,C=C([C]=O)C1CO1 + [NH2],98.1
C-H,C=C(C(N)=O)C1[CH]O1 + [H],104.6
C-C,C=[C]C(N)=O + [CH]1CO1,106.5
N-H,C=C(C([NH])=O)C1CO1 + [H],111.0
C-H,[CH]=C(C(N)=O)C1CO1 + [H],111.2

c1coc(PCC2CO2)c1

bond,radicals formed,bond dissociation enthalpy (kcal/mol)
C-P,[PH]c1ccco1 + [CH2]C1CO1,65.0
P-H,c1coc([P]CC2CO2)c1 + [H],76.3
C-C,[CH2]Pc1ccco1 + [CH]1CO1,93.1
C-P,[c]1ccco1 + [PH]CC1CO1,94.7
C-H,[CH](Pc1ccco1)C1CO1 + [H],95.5
C-H,c1coc(PC[C]2CO2)c1 + [H],103.0
C-H,[CH]1OC1CPc1ccco1 + [H],104.0
C-H,[c]1ccc(PCC2CO2)o1 + [H],119.1
C-H,[c]1coc(PCC2CO2)c1 + [H],119.9
C-H,[c]1ccoc1PCC1CO1 + [H],120.0